# Reaction energies, computed (gas phase, 298.15 K, ±0.5 kcal/mol)

| reaction | type | ΔH (kcal/mol) | ΔG (kcal/mol) |
| --- | --- | --- | --- |
| OC1CCCC1O -> O=C1CCCC1O + hydrogen, [H][H] | loss of hydrogen from the alcohol | 13.1 | 4.8 |
| OC1CCCC1O -> OC1=CCCC1 + water, O | loss of water | 6.1 | -4.8 |
| CC#CCS(=O)(=O)O + methane, C -> C#CCS(=O)(=O)O + ethane, CC | exchange of groups with methane | 8.0 | 8.2 |
| CC#CCS(=O)(=O)O + chlorine, ClCl -> O=S(=O)(O)CC#CCCl + hydrogen chloride, Cl | chlorination of a saturated carbon | -23.5 | -22.4 |
| CSSCN + chlorine, ClCl -> CSSC(N)Cl + hydrogen chloride, Cl | chlorination of a saturated carbon | -30.8 | -30.0 |
| CSSCN + chlorine, ClCl -> NCSSCCl + hydrogen chloride, Cl | chlorination of a saturated carbon | -27.3 | -26.6 |